Bond lengths and angles (calculated, gas phase, atoms numbered as in the SMILES, hydrogens last)

CS(=O)(=O)c1cc(NC(=O)[C@H]2CC[C@H]3CNCO[C@H]32)no1

bond	length (Å)
C1-S2	1.761
S2=O3	1.427
S2=O4	1.428
S2-C5	1.762
C5:C6	1.353
C6:C7	1.426
C7-N8	1.379
N8-C9	1.371
C9=O10	1.215
C9-C11	1.514
C11-C12	1.542
C12-C13	1.544
C13-C14	1.542
C14-C15	1.527
C15-N16	1.460
N16-C17	1.426
C17-O18	1.433
O18-C19	1.428
C7:N20	1.315
N20:O21	1.392
O21:C5	1.340
C19-C11	1.524
C19-C14	1.532

angle	value (degrees)
C1-S2-O3	108.3
C1-S2-O4	109.3
C1-S2-C5	102.1
O3-S2-O4	121.4
O3-S2-C5	108.3
O4-S2-C5	105.8
S2-C5-C6	130.3
S2-C5-O21	117.7
C6-C5-O21	112.0
C5-C6-C7	102.0
C6-C7-N8	129.6
C6-C7-N20	112.4
N8-C7-N20	118.0
C7-N8-C9	124.7

CS(=O)(=O)c1cc(NC(=O)[C@H]2CC[C@@H]3CNCO[C@H]32)no1

bond	length (Å)
C1-S2	1.761
S2=O3	1.428
S2=O4	1.427
S2-C5	1.762
C5:C6	1.352
C6:C7	1.426
C7-N8	1.380
N8-C9	1.371
C9=O10	1.215
C9-C11	1.530
C11-C12	1.544
C12-C13	1.558
C13-C14	1.527
C14-C15	1.518
C15-N16	1.465
N16-C17	1.428
C17-O18	1.443
O18-C19	1.414
C7:N20	1.315
N20:O21	1.392
O21:C5	1.341
C19-C11	1.526
C19-C14	1.521

angle	value (degrees)
C1-S2-O3	109.2
C1-S2-O4	108.4
C1-S2-C5	102.2
O3-S2-O4	121.4
O3-S2-C5	105.7
O4-S2-C5	108.3
S2-C5-C6	130.2
S2-C5-O21	117.8
C6-C5-O21	112.0
C5-C6-C7	102.0
C6-C7-N8	129.5
C6-C7-N20	112.4
N8-C7-N20	118.1
C7-N8-C9	124.2

CS(=O)(=O)c1cc(NC(=O)C2CCCC2)nnn1

bond	length (Å)
C1-S2	1.759
S2=O3	1.431
S2=O4	1.430
S2-C5	1.790
C5:C6	1.376
C6:C7	1.391
C7-N8	1.375
N8-C9	1.388
C9=O10	1.210
C9-C11	1.511
C11-C12	1.540
C12-C13	1.528
C13-C14	1.525
C14-C15	1.530
C7:N16	1.345
N16:N17	1.311
N17:N18	1.323
N18:C5	1.332
C15-C11	1.560

angle	value (degrees)
C1-S2-O3	109.4
C1-S2-O4	108.9
C1-S2-C5	103.1
O3-S2-O4	120.5
O3-S2-C5	106.3
O4-S2-C5	107.2
S2-C5-C6	119.3
S2-C5-N18	115.7
C6-C5-N18	125.0
C5-C6-C7	112.9
C6-C7-N8	125.8
C6-C7-N16	121.6
N8-C7-N16	112.6
C7-N8-C9	127.4

CS(=O)(=O)c1cc(NCC#N)c2nnncc2n1

bond	length (Å)
C1-S2	1.760
S2=O3	1.433
S2=O4	1.430
S2-C5	1.796
C5:C6	1.403
C6:C7	1.386
C7-N8	1.351
N8-C9	1.439
C9-C10	1.475
C10#N11	1.156
C7:C12	1.429
C12:N13	1.359
N13:N14	1.290
N14:N15	1.362
N15:C16	1.312
C16:C17	1.410
C17:N18	1.355
N18:C5	1.315
C17:C12	1.392

angle	value (degrees)
C1-S2-O3	109.3
C1-S2-O4	108.8
C1-S2-C5	103.0
O3-S2-O4	120.3
O3-S2-C5	106.7
O4-S2-C5	107.3
S2-C5-C6	116.9
S2-C5-N18	115.4
C6-C5-N18	127.7
C5-C6-C7	118.1
C6-C7-N8	125.5
C6-C7-C12	116.1
N8-C7-C12	118.4
C7-N8-C9	122.5

CS(=O)(=O)c1cc(NCC2CCCCC2)cc2nccnc12

bond	length (Å)
C1-S2	1.762
S2=O3	1.436
S2=O4	1.430
S2-C5	1.779
C5:C6	1.364
C6:C7	1.427
C7-N8	1.372
N8-C9	1.449
C9-C10	1.527
C10-C11	1.526
C11-C12	1.525
C12-C13	1.525
C13-C14	1.525
C14-C15	1.525
C7:C16	1.381
C16:C17	1.411
C17:N18	1.362
N18:C19	1.313
C19:C20	1.412
C20:N21	1.315
N21:C22	1.353
C22:C5	1.425
C15-C10	1.526
C22:C17	1.418

angle	value (degrees)
C1-S2-O3	107.7
C1-S2-O4	108.8
C1-S2-C5	104.6
O3-S2-O4	119.7
O3-S2-C5	106.5
O4-S2-C5	108.4
S2-C5-C6	116.8
S2-C5-C22	122.2
C6-C5-C22	120.9
C5-C6-C7	121.5
C6-C7-N8	117.7
C6-C7-C16	118.7
N8-C7-C16	123.6
C7-N8-C9	122.1

CS(=O)(=O)c1cc(O)cn1CN[C@H]1CNC[C@H]2CSC[C@@H]21

bond	length (Å)
C1-S2	1.766
S2=O3	1.430
S2=O4	1.438
S2-C5	1.734
C5:C6	1.386
C6:C7	1.407
C7-O8	1.362
C7:C9	1.379
C9:N10	1.368
N10-C11	1.479
C11-N12	1.425
N12-C13	1.457
C13-C14	1.534
C14-N15	1.457
N15-C16	1.458
C16-C17	1.517
C17-C18	1.519
C18-S19	1.829
S19-C20	1.827
C20-C21	1.519
N10:C5	1.370
C21-C13	1.523
C21-C17	1.525

angle	value (degrees)
C1-S2-O3	107.8
C1-S2-O4	106.9
C1-S2-C5	104.6
O3-S2-O4	120.4
O3-S2-C5	106.9
O4-S2-C5	109.2
S2-C5-C6	125.3
S2-C5-N10	125.3
C6-C5-N10	109.2
C5-C6-C7	106.2
C6-C7-O8	128.7
C6-C7-C9	107.9
O8-C7-C9	123.4
C7-C9-N10	108.5